Proton affinities of C=Cc1cc(N(C)C2(N)CC2)ccn1, computed (isolated molecules, 298.15 K, machine-learned potential, ±0.03 eV):

ion formed                      atom  proton affinity (eV)
C=Cc1cc(N(C)C2(N)CC2)cc[nH+]1   N     10.448
C=Cc1cc([NH+](C)C2(N)CC2)ccn1   N     9.507
C=Cc1cc(N(C)C2([NH3+])CC2)ccn1  N     9.345